Binding of pairs of molecules (computed, gas phase, best geometry found, against the relaxed molecules far apart, machine-learned potential, ±0.004 eV)

pair	interaction energy (eV)
C=C with C1CO1	-0.095
CSCC(N)=S with Br	-0.212
SCCBr with c1ccoc1	-0.213
CCOC(C)=N with CC#N	-0.244
Br with NC=O	-0.309
N#CCCP with Nc1ccccc1	-0.336